Calculated bond lengths and angles (gas phase, atoms numbered as in the SMILES, hydrogens last):

C[S@@](=O)[C@@](N)(O)C[C@@H]1CO1:

| bond | length (Å) |
| --- | --- |
| C1-S2 | 1.791 |
| S2=O3 | 1.492 |
| S2-C4 | 1.875 |
| C4-N5 | 1.433 |
| C4-O6 | 1.393 |
| C4-C7 | 1.525 |
| C7-C8 | 1.501 |
| C8-C9 | 1.460 |
| C9-O10 | 1.433 |
| O10-C8 | 1.446 |

| angle | value (degrees) |
| --- | --- |
| C1-S2-O3 | 106.6 |
| C1-S2-C4 | 97.2 |
| O3-S2-C4 | 103.4 |
| S2-C4-N5 | 111.1 |
| S2-C4-O6 | 106.0 |
| S2-C4-C7 | 105.1 |
| N5-C4-O6 | 111.4 |
| N5-C4-C7 | 110.3 |
| O6-C4-C7 | 112.7 |
| C4-C7-C8 | 110.9 |
| C7-C8-C9 | 121.1 |
| C7-C8-O10 | 114.5 |
| C9-C8-O10 | 59.1 |
| C8-C9-O10 | 59.9 |

C[S@@](=O)[C@@](N)(O)C[C@H]1CO1:

| bond | length (Å) |
| --- | --- |
| C1-S2 | 1.789 |
| S2=O3 | 1.500 |
| S2-C4 | 1.868 |
| C4-N5 | 1.441 |
| C4-O6 | 1.398 |
| C4-C7 | 1.515 |
| C7-C8 | 1.500 |
| C8-C9 | 1.459 |
| C9-O10 | 1.432 |
| O10-C8 | 1.437 |

| angle | value (degrees) |
| --- | --- |
| C1-S2-O3 | 105.9 |
| C1-S2-C4 | 98.5 |
| O3-S2-C4 | 99.2 |
| S2-C4-N5 | 102.6 |
| S2-C4-O6 | 105.8 |
| S2-C4-C7 | 115.0 |
| N5-C4-O6 | 114.7 |
| N5-C4-C7 | 110.5 |
| O6-C4-C7 | 108.3 |
| C4-C7-C8 | 113.5 |
| C7-C8-C9 | 120.7 |
| C7-C8-O10 | 115.7 |
| C9-C8-O10 | 59.2 |
| C8-C9-O10 | 59.6 |

C=CCCOC(=N)CB(O)O:

| bond | length (Å) |
| --- | --- |
| C1=C2 | 1.332 |
| C2-C3 | 1.497 |
| C3-C4 | 1.516 |
| C4-O5 | 1.425 |
| O5-C6 | 1.352 |
| C6=N7 | 1.274 |
| C6-C8 | 1.495 |
| C8-B9 | 1.587 |
| B9-O10 | 1.366 |
| B9-O11 | 1.350 |

| angle | value (degrees) |
| --- | --- |
| C1-C2-C3 | 124.2 |
| C2-C3-C4 | 110.8 |
| C3-C4-O5 | 107.6 |
| C4-O5-C6 | 117.5 |
| O5-C6-N7 | 126.4 |
| O5-C6-C8 | 111.1 |
| N7-C6-C8 | 122.5 |
| C6-C8-B9 | 116.9 |
| C8-B9-O10 | 116.1 |
| C8-B9-O11 | 123.8 |
| O10-B9-O11 | 120.1 |

CS[C@@H]1CC[C@H]1CO:

| bond | length (Å) |
| --- | --- |
| C1-S2 | 1.800 |
| S2-C3 | 1.796 |
| C3-C4 | 1.541 |
| C4-C5 | 1.547 |
| C5-C6 | 1.545 |
| C6-C7 | 1.506 |
| C7-O8 | 1.419 |
| C6-C3 | 1.544 |

| angle | value (degrees) |
| --- | --- |
| C1-S2-C3 | 101.6 |
| S2-C3-C4 | 123.5 |
| S2-C3-C6 | 121.9 |
| C4-C3-C6 | 88.6 |
| C3-C4-C5 | 87.0 |
| C4-C5-C6 | 88.3 |
| C5-C6-C7 | 121.4 |
| C5-C6-C3 | 87.0 |
| C7-C6-C3 | 117.2 |
| C6-C7-O8 | 111.3 |

CP(C)c1cncnc1CC[C@@H]1C[C@]2(F)CCC[C@@]2(C(N)=O)N1:

| bond | length (Å) |
| --- | --- |
| C1-P2 | 1.840 |
| P2-C3 | 1.837 |
| P2-C4 | 1.839 |
| C4:C5 | 1.395 |
| C5:N6 | 1.333 |
| N6:C7 | 1.334 |
| C7:N8 | 1.328 |
| N8:C9 | 1.342 |
| C9-C10 | 1.499 |
| C10-C11 | 1.533 |
| C11-C12 | 1.525 |
| C12-C13 | 1.565 |
| C13-C14 | 1.504 |
| C14-F15 | 1.425 |
| C14-C16 | 1.506 |
| C16-C17 | 1.561 |
| C17-C18 | 1.557 |
| C18-C19 | 1.530 |
| C19-C20 | 1.538 |
| C20-N21 | 1.351 |
| C20=O22 | 1.220 |
| C19-N23 | 1.461 |
| C9:C4 | 1.403 |
| N23-C12 | 1.506 |
| C19-C14 | 1.526 |

| angle | value (degrees) |
| --- | --- |
| C1-P2-C3 | 99.1 |
| C1-P2-C4 | 99.5 |
| C3-P2-C4 | 101.3 |
| P2-C4-C5 | 121.9 |
| P2-C4-C9 | 122.6 |
| C5-C4-C9 | 115.5 |
| C4-C5-N6 | 124.0 |
| C5-N6-C7 | 114.9 |
| N6-C7-N8 | 127.1 |
| C7-N8-C9 | 117.2 |
| N8-C9-C10 | 115.4 |
| N8-C9-C4 | 121.2 |
| C10-C9-C4 | 123.4 |
| C9-C10-C11 | 113.2 |

CP(C)c1cncnc1CC[C@@H]1C[C@]2(F)CCC[C@]2(C(N)=O)N1:

| bond | length (Å) |
| --- | --- |
| C1-P2 | 1.842 |
| P2-C3 | 1.829 |
| P2-C4 | 1.833 |
| C4:C5 | 1.395 |
| C5:N6 | 1.334 |
| N6:C7 | 1.332 |
| C7:N8 | 1.329 |
| N8:C9 | 1.340 |
| C9-C10 | 1.504 |
| C10-C11 | 1.533 |
| C11-C12 | 1.515 |
| C12-C13 | 1.521 |
| C13-C14 | 1.526 |
| C14-F15 | 1.405 |
| C14-C16 | 1.523 |
| C16-C17 | 1.527 |
| C17-C18 | 1.527 |
| C18-C19 | 1.538 |
| C19-C20 | 1.540 |
| C20-N21 | 1.358 |
| C20=O22 | 1.220 |
| C19-N23 | 1.456 |
| C9:C4 | 1.403 |
| N23-C12 | 1.464 |
| C19-C14 | 1.570 |

| angle | value (degrees) |
| --- | --- |
| C1-P2-C3 | 99.9 |
| C1-P2-C4 | 98.4 |
| C3-P2-C4 | 102.1 |
| P2-C4-C5 | 123.7 |
| P2-C4-C9 | 120.8 |
| C5-C4-C9 | 115.4 |
| C4-C5-N6 | 123.7 |
| C5-N6-C7 | 115.3 |
| N6-C7-N8 | 127.0 |
| C7-N8-C9 | 117.0 |
| N8-C9-C10 | 115.2 |
| N8-C9-C4 | 121.5 |
| C10-C9-C4 | 123.2 |
| C9-C10-C11 | 111.2 |